**Calculated conformers of O=C(Cn1nc2cnc(F)cc2n1)[C@@H]1CC[C@@H]2CCSCC[C@@H]21 (isolated molecules, atoms numbered as in the SMILES, hydrogens last, ±0.1 kcal/mol)**

conformer	shape	relative energy (kcal/mol)
1	O1-C2-C3-N4 155°; C2-C3-N4-N5 85°; O1-C2-C14-C15 15°	0.00
2	O1-C2-C3-N4 159°; C2-C3-N4-N5 84°; O1-C2-C14-C15 13°	0.72
3	O1-C2-C3-N4 -7°; C2-C3-N4-N5 90°; O1-C2-C14-C15 80°	1.62
4	O1-C2-C3-N4 141°; C2-C3-N4-N5 110°; O1-C2-C14-C15 74°	1.68